Computed heats of reaction (isolated molecules, 298.15 K, ±0.6 to 1.3 kcal/mol):

reaction: type, ΔH (kcal/mol)
- O=[N+]([O-])c1cc(F)cc(C(O)c2ncc[nH]2)n1 + ClCl ⇌ O=[N+]([O-])c1cc(F)cc(C(O)c2nc(Cl)c[nH]2)n1 + Cl: chlorination of the aromatic ring, -27.2
- O=[N+]([O-])c1cc(F)cc(C(O)c2ncc[nH]2)n1 + O[N+](=O)[O-] ⇌ O=[N+]([O-])c1cc(F)cc(C(O)c2ncc([N+](=O)[O-])[nH]2)n1 + O: nitration of the aromatic ring with nitric acid, -26.0
- O=[N+]([O-])c1cc(F)cc(C(O)c2ncc[nH]2)n1 + ClCl ⇌ O=[N+]([O-])c1cc(F)cc(C(O)(Cl)c2ncc[nH]2)n1 + Cl: chlorination of a saturated carbon, -31.0
- O=[N+]([O-])c1cc(F)cc(C(O)c2ncc[nH]2)n1 + O[N+](=O)[O-] ⇌ O=[N+]([O-])c1cc(F)cc(C(O)c2nc([N+](=O)[O-])c[nH]2)n1 + O: nitration of the aromatic ring with nitric acid, -27.5
- O=[N+]([O-])c1cc(F)cc(C(O)c2ncc[nH]2)n1 + ClCl ⇌ O=[N+]([O-])c1cc(F)cc(C(O)c2ncc(Cl)[nH]2)n1 + Cl: chlorination of the aromatic ring, -25.4
- O=[N+]([O-])c1cc(F)cc(C(O)c2ncc[nH]2)n1 ⇌ O=C(c1cc(F)cc([N+](=O)[O-])n1)c1ncc[nH]1 + [H][H]: loss of hydrogen from the alcohol, 19.3
- O=[N+]([O-])c1cc(F)cc(C(O)c2ncc[nH]2)n1 + 3 [H][H] ⇌ Nc1cc(F)cc(C(O)c2ncc[nH]2)n1 + 2 O: reduction of the nitro group with hydrogen, -117.6
- O=[N+]([O-])c1cc(O)cs1 + 3 [H][H] ⇌ Nc1cc(O)cs1 + 2 O: reduction of the nitro group with hydrogen, -109.9
- O=[N+]([O-])c1cc(O)cs1 + ClCl ⇌ O=[N+]([O-])c1cc(O)c(Cl)s1 + Cl: chlorination of the aromatic ring, -26.0
- O=[N+]([O-])c1cc(O)cs1 + O[N+](=O)[O-] ⇌ O=[N+]([O-])c1scc(O)c1[N+](=O)[O-] + O: nitration of the aromatic ring with nitric acid, -20.5
- O=[N+]([O-])c1cc(O)cs1 + ClCl ⇌ O=[N+]([O-])c1scc(O)c1Cl + Cl: chlorination of the aromatic ring, -25.3
- O=[N+]([O-])c1cc(O)cs1 + O[N+](=O)[O-] ⇌ O=[N+]([O-])c1cc(O)c([N+](=O)[O-])s1 + O: nitration of the aromatic ring with nitric acid, -29.7
- O=[N+]([O-])c1cc(OC(SC2CCCCCC2)C2CCCC2)co1 + C ⇌ CC1CCCC1 + O=[N+]([O-])c1cc(OCSC2CCCCCC2)co1: exchange of groups with methane, 6.8
- O=[N+]([O-])c1cc(OC(SC2CCCCCC2)C2CCCC2)co1 + ClCl ⇌ O=[N+]([O-])c1occ(OC(SC2CCCCCC2)C2CCCC2)c1Cl + Cl: chlorination of the aromatic ring, -23.7
- O=[N+]([O-])c1cc(OC(SC2CCCCCC2)C2CCCC2)co1 + ClCl ⇌ O=[N+]([O-])c1cc(OC(SC2CCCCCC2)C2(Cl)CCCC2)co1 + Cl: chlorination of a saturated carbon, -29.6
- O=[N+]([O-])c1cc(OC(SC2CCCCCC2)C2CCCC2)co1 + ClCl ⇌ O=[N+]([O-])c1cc(OC(Cl)(SC2CCCCCC2)C2CCCC2)co1 + Cl: chlorination of a saturated carbon, -27.7
- O=[N+]([O-])c1cc(OC(SC2CCCCCC2)C2CCCC2)co1 + 3 [H][H] ⇌ Nc1cc(OC(SC2CCCCCC2)C2CCCC2)co1 + 2 O: reduction of the nitro group with hydrogen, -114.4
- O=[N+]([O-])c1cc(OC(SC2CCCCCC2)C2CCCC2)co1 + OO ⇌ O=[N+]([O-])c1cc(OC(C2CCCC2)S(=O)C2CCCCCC2)co1 + O: oxidation of the sulfur atom with hydrogen peroxide, -48.5
- O=[N+]([O-])c1cc(OC(SC2CCCCCC2)C2CCCC2)co1 + O[N+](=O)[O-] ⇌ O=[N+]([O-])c1occ(OC(SC2CCCCCC2)C2CCCC2)c1[N+](=O)[O-] + O: nitration of the aromatic ring with nitric acid, -15.2
- O=[N+]([O-])c1cc(OC(SC2CCCCCC2)C2CCCC2)co1 + ClCl ⇌ O=[N+]([O-])c1cc(OC(SC2CCCCCC2)C2CCCC2)c(Cl)o1 + Cl: chlorination of the aromatic ring, -25.6
- O=[N+]([O-])c1ccc(C(F)(F)F)cc1Cl + ClCl ⇌ O=[N+]([O-])c1ccc(C(F)(F)F)c(Cl)c1Cl + Cl: chlorination of the aromatic ring, -22.6
- O=[N+]([O-])c1ccc(C(F)(F)F)cc1Cl + 3 [H][H] ⇌ Nc1ccc(C(F)(F)F)cc1Cl + 2 O: reduction of the nitro group with hydrogen, -120.7
- O=[N+]([O-])c1ccc(C(F)(F)F)cc1Cl + ClCl ⇌ O=[N+]([O-])c1cc(Cl)c(C(F)(F)F)cc1Cl + Cl: chlorination of the aromatic ring, -24.5
- O=[N+]([O-])c1ccc(C(F)(F)F)cc1Cl + O[N+](=O)[O-] ⇌ O=[N+]([O-])c1cc([N+](=O)[O-])c(C(F)(F)F)cc1Cl + O: nitration of the aromatic ring with nitric acid, -18.6
- O=[N+]([O-])c1ccc(C(F)(F)F)cc1Cl + O[N+](=O)[O-] ⇌ O=[N+]([O-])c1ccc(C(F)(F)F)c([N+](=O)[O-])c1Cl + O: nitration of the aromatic ring with nitric acid, -15.8
- O=[N+]([O-])c1ccc(C(F)(F)F)cc1Cl + C ⇌ Cc1ccc([N+](=O)[O-])c(Cl)c1 + FC(F)F: exchange of groups with methane, 2.1
- O=[N+]([O-])c1ccc(CCO)cn1 + O[N+](=O)[O-] ⇌ O=[N+]([O-])c1cc([N+](=O)[O-])c(CCO)cn1 + O: nitration of the aromatic ring with nitric acid, -24.0
- O=[N+]([O-])c1ccc(CCO)cn1 + C ⇌ CCc1ccc([N+](=O)[O-])nc1 + CO: exchange of groups with methane, 6.0
- O=[N+]([O-])c1ccc(CCO)cn1 + O[N+](=O)[O-] ⇌ O=[N+]([O-])c1ccc(CCO)c([N+](=O)[O-])n1 + O: nitration of the aromatic ring with nitric acid, -25.4
- O=[N+]([O-])c1ccc(CCO)cn1 ⇌ O=CCc1ccc([N+](=O)[O-])nc1 + [H][H]: loss of hydrogen from the alcohol, 19.3
- O=[N+]([O-])c1ccc(CCO)cn1 + ClCl ⇌ O=[N+]([O-])c1ncc(CCO)cc1Cl + Cl: chlorination of the aromatic ring, -23.3
- O=[N+]([O-])c1ccc(CCO)cn1 ⇌ C=Cc1ccc([N+](=O)[O-])nc1 + O: loss of water, 7.4
- O=[N+]([O-])c1ccc(CCO)cn1 + ClCl ⇌ O=[N+]([O-])c1ccc(CCO)c(Cl)n1 + Cl: chlorination of the aromatic ring, -30.0
- O=[N+]([O-])c1ccc(CCO)cn1 + ClCl ⇌ O=[N+]([O-])c1ccc(C(Cl)CO)cn1 + Cl: chlorination of a saturated carbon, -28.8
- O=[N+]([O-])c1ccc(S(=O)(=O)c2cn[nH]n2)cc1 + 3 [H][H] ⇌ Nc1ccc(S(=O)(=O)c2cn[nH]n2)cc1 + 2 O: reduction of the nitro group with hydrogen, -113.8
- O=[N+]([O-])c1ccc(S(=O)(=O)c2cn[nH]n2)cc1 + ClCl ⇌ O=[N+]([O-])c1ccc(S(=O)(=O)c2n[nH]nc2Cl)cc1 + Cl: chlorination of the aromatic ring, -23.5
- O=[N+]([O-])c1ccc(S(=O)(=O)c2cn[nH]n2)cc1 + O[N+](=O)[O-] ⇌ O=[N+]([O-])c1ccc(S(=O)(=O)c2cn[nH]n2)cc1[N+](=O)[O-] + O: nitration of the aromatic ring with nitric acid, -17.4
- O=[N+]([O-])c1ccc(S(=O)(=O)c2cn[nH]n2)cc1 + ClCl ⇌ O=[N+]([O-])c1ccc(S(=O)(=O)c2cn[nH]n2)cc1Cl + Cl: chlorination of the aromatic ring, -21.5
- O=[N+]([O-])c1ccc(S(=O)(=O)c2cn[nH]n2)cc1 + O[N+](=O)[O-] ⇌ O=[N+]([O-])c1ccc(S(=O)(=O)c2n[nH]nc2[N+](=O)[O-])cc1 + O: nitration of the aromatic ring with nitric acid, -17.4
- O=[N+]([O-])c1ccc(S)cc1C(F)(F)F + 3 [H][H] ⇌ Nc1ccc(S)cc1C(F)(F)F + 2 O: reduction of the nitro group with hydrogen, -117.9
- O=[N+]([O-])c1ccc(S)cc1C(F)(F)F + ClCl ⇌ O=[N+]([O-])c1cc(Cl)c(S)cc1C(F)(F)F + Cl: chlorination of the aromatic ring, -27.8
- O=[N+]([O-])c1ccc(S)cc1C(F)(F)F + C ⇌ Cc1cc(S)ccc1[N+](=O)[O-] + FC(F)F: exchange of groups with methane, -2.1
- O=[N+]([O-])c1ccc(S)cc1C(F)(F)F + O[N+](=O)[O-] ⇌ O=[N+]([O-])c1cc(S)cc(C(F)(F)F)c1[N+](=O)[O-] + O: nitration of the aromatic ring with nitric acid, -19.5
- O=[N+]([O-])c1ccc(S)cc1C(F)(F)F + ClCl ⇌ O=[N+]([O-])c1ccc(S)c(Cl)c1C(F)(F)F + Cl: chlorination of the aromatic ring, -21.9
- O=[N+]([O-])c1ccc(S)cc1C(F)(F)F + O[N+](=O)[O-] ⇌ O=[N+]([O-])c1ccc(S)c([N+](=O)[O-])c1C(F)(F)F + O: nitration of the aromatic ring with nitric acid, -17.3